# Calculated bonds broken and formed (isolated molecules, 298.15 K, bond dissociation enthalpies in kcal/mol, ±0.6 kcal/mol)

CC(=O)OCNC(=O)CC(N)=O + hydrogen chloride (Cl) -> NCl + CC(=O)OCNC(=O)CC=O
Broken: N-C in CC(=O)OCNC(=O)CC(N)=O 102.1, Cl-H in hydrogen chloride (Cl) 103.0
Formed: N-Cl in NCl 61.3, C-H in CC(=O)OCNC(=O)CC=O 89.7
ΔH = 205.1 - 151.0 = 54.1 kcal/mol